**Electron affinities of radicals, calculated (gas phase, 298.15 K, machine-learned potential, ±0.02 eV)**

radical	anion	electron affinity (eV)
COC1CCC[C](C=O)C1	COC1CCC[C-](C=O)C1	1.760
[CH2]C(=O)OC1CCCC(OC)C1	[CH2-]C(=O)OC1CCCC(OC)C1	1.849
COC1CCCC([S])C1	COC1CCCC([S-])C1	2.216
COOC1CCCC(C[NH])C1	COOC1CCCC(C[NH-])C1	0.884
COOC1CCCC([O])C1	COOC1CCCC([O-])C1	2.198